Computed positions (bohr), relaxed positions (bohr), forces (hartree/bohr, ±0.00018) and work on the way back, half of force times distance (hartree), distorted molecules. Atoms in the order of the SMILES, hydrogens last

## COC/C=C\N(C)Cc1ccc([N+](=O)[O-])cc1

C1: at (-6.230, 2.175, -4.090); relaxed (-6.345, 2.397, -4.314); force (-0.2438, 0.0164, -0.4033); work (0.0610)
O2: at (-5.058, 2.061, -2.361); relaxed (-4.772, 2.156, -2.176); force (0.2703, -0.0338, 0.3937); work (0.0735)
C3: at (-4.449, -0.379, -1.766); relaxed (-4.265, -0.423, -1.563); force (0.1613, 0.0235, 0.0136); work (0.0157)
C4: at (-2.716, -1.652, -3.873); relaxed (-2.838, -1.870, -3.538); force (-0.0740, -0.0078, 0.0364); work (0.0115)
C5: at (-0.328, -1.601, -4.457); relaxed (-0.371, -1.708, -4.178); force (0.0620, 0.0539, 0.0630); work (0.0046)
N6: at (1.701, -0.202, -3.183); relaxed (1.522, -0.141, -3.355); force (-0.0596, -0.0575, -0.0785); work (0.0103)
C7: at (4.250, -0.637, -3.835); relaxed (4.118, -0.811, -3.892); force (-0.0232, 0.0085, -0.0945); work (0.0035)
C8: at (1.091, 1.316, -1.316); relaxed (1.169, 1.763, -1.439); force (0.0025, 0.2170, -0.0584); work (0.0522)
C9: at (1.492, 0.926, 1.130); relaxed (1.626, 0.881, 1.244); force (0.0236, -0.1324, 0.1343); work (0.0122)
C10: at (1.395, -1.981, 1.675); relaxed (1.499, -1.669, 1.891); force (0.0336, 0.1443, 0.0993); work (0.0350)
C11: at (1.919, -2.436, 4.131); relaxed (1.879, -2.447, 4.369); force (-0.0024, 0.0219, 0.0667); work (0.0079)
C12: at (2.442, -0.333, 6.353); relaxed (2.385, -0.633, 6.185); force (-0.0304, -0.1138, -0.1349); work (0.0293)
N13: at (2.898, -1.603, 8.763); relaxed (2.806, -1.439, 8.805); force (-0.0134, 0.1857, -0.1197); work (0.0133)
O14: at (2.749, -3.712, 8.843); relaxed (2.681, -3.699, 9.263); force (0.0006, -0.1604, 0.0591); work (0.0113)
O15: at (3.355, 0.191, 10.055); relaxed (3.258, 0.198, 10.370); force (0.0284, 0.0069, 0.1210); work (0.0177)
C16: at (2.457, 2.094, 5.652); relaxed (2.519, 1.921, 5.609); force (0.0048, 0.0124, 0.0372); work (-0.0017)
C17: at (1.998, 2.599, 3.013); relaxed (2.139, 2.658, 3.124); force (-0.0012, 0.0646, 0.0026); work (0.0020)
H18: at (-6.495, 4.034, -4.537); relaxed (-6.696, 4.400, -4.583); force (-0.0275, 0.0574, -0.0188); work (0.0137)
H19: at (-8.048, 1.213, -3.868); relaxed (-8.147, 1.425, -4.016); force (-0.0174, -0.0046, -0.0175); work (0.0017)
H20: at (-5.309, 1.553, -6.050); relaxed (-5.444, 1.624, -6.003); force (-0.0128, -0.0057, 0.0259); work (0.0013)
H21: at (-5.840, -1.538, -1.433); relaxed (-6.062, -1.387, -1.206); force (-0.0919, -0.0556, 0.0071); work (0.0068)
H22: at (-3.348, -0.391, 0.062); relaxed (-3.242, -0.348, 0.221); force (-0.0105, 0.0058, -0.0176); work (-0.0018)
H23: at (-3.831, -3.210, -4.561); relaxed (-3.901, -3.220, -4.644); force (0.0053, -0.0018, -0.0194); work (0.0006)
H24: at (0.550, -2.866, -5.579); relaxed (0.280, -2.980, -5.643); force (0.0147, -0.0415, -0.0453); work (0.0018)
H25: at (4.205, -2.000, -5.503); relaxed (4.190, -2.020, -5.552); force (-0.0018, 0.0269, 0.0035); work (-0.0003)
H26: at (4.957, -1.958, -2.719); relaxed (5.020, -1.803, -2.317); force (0.0539, -0.0380, 0.0723); work (0.0133)
H27: at (5.366, 1.057, -4.417); relaxed (5.207, 0.896, -4.281); force (-0.0079, -0.0138, 0.0152); work (0.0028)
H28: at (2.610, 3.331, -1.500); relaxed (2.481, 3.307, -1.841); force (-0.0318, -0.0399, -0.0082); work (0.0039)
H29: at (-0.602, 2.673, -1.384); relaxed (-0.733, 2.535, -1.610); force (0.0077, -0.0304, -0.0207); work (0.0039)
H30: at (1.044, -3.156, 0.296); relaxed (1.087, -3.057, 0.448); force (-0.0193, -0.0641, -0.0665); work (-0.0086)
H31: at (1.707, -4.266, 5.017); relaxed (1.788, -4.412, 4.904); force (0.0056, -0.0045, -0.0090); work (0.0011)
H32: at (2.866, 3.259, 7.499); relaxed (2.921, 3.269, 7.085); force (-0.0094, -0.0005, -0.0546); work (0.0110)
H33: at (1.986, 4.703, 2.336); relaxed (2.244, 4.641, 2.635); force (0.0039, -0.0391, 0.0162); work (0.0041)

Sum of the work: 0.4144 hartree. Energy above the relaxed shape: 0.3910 hartree

## Cc1ccc([C@@H](CC(N)=O)N=O)cc1

C1: at (-6.699, 4.479, 2.414); relaxed (-6.689, 4.476, 2.380); force (0.0082, -0.0043, -0.0043); work (0.0001)
C2: at (-4.270, 3.031, 1.881); relaxed (-4.273, 3.088, 1.831); force (-0.0040, 0.0177, -0.0207); work (0.0010)
C3: at (-2.822, 1.886, 3.707); relaxed (-2.914, 1.907, 3.751); force (-0.0442, 0.0069, 0.0591); work (0.0034)
C4: at (-0.652, 0.613, 3.323); relaxed (-0.663, 0.649, 3.241); force (0.0233, 0.0028, -0.0635); work (0.0025)
C5: at (0.313, 0.502, 0.820); relaxed (0.274, 0.529, 0.789); force (-0.0254, 0.0058, -0.0083); work (0.0007)
C6: at (2.656, -0.884, 0.165); relaxed (2.694, -0.849, 0.212); force (0.0254, -0.0046, 0.0169); work (0.0008)
C7: at (2.417, -3.090, -1.628); relaxed (2.383, -3.036, -1.607); force (-0.0200, 0.0090, 0.0046); work (0.0006)
C8: at (4.834, -4.556, -1.801); relaxed (4.787, -4.588, -1.791); force (-0.0109, -0.0136, -0.0094); work (0.0004)
N9: at (5.230, -5.691, -4.099); relaxed (5.195, -5.731, -4.057); force (0.0212, -0.0070, 0.0104); work (0.0000)
O10: at (6.122, -4.923, 0.050); relaxed (6.168, -4.899, 0.018); force (0.0107, -0.0009, 0.0013); work (0.0002)
N11: at (4.521, 1.118, -0.774); relaxed (4.541, 1.116, -0.715); force (0.0021, -0.0059, -0.0115); work (-0.0003)
O12: at (5.315, 0.741, -2.899); relaxed (5.356, 0.706, -2.803); force (-0.0071, 0.0005, 0.0160); work (0.0006)
C13: at (-1.064, 1.666, -1.163); relaxed (-1.071, 1.722, -1.140); force (-0.0180, 0.0078, 0.0643); work (0.0010)
C14: at (-3.306, 2.988, -0.559); relaxed (-3.313, 2.980, -0.623); force (0.0051, -0.0103, -0.0259); work (0.0009)
H15: at (-8.111, 3.994, 0.988); relaxed (-8.146, 3.994, 1.009); force (0.0001, -0.0018, 0.0035); work (0.0000)
H16: at (-6.393, 6.530, 2.206); relaxed (-6.398, 6.514, 2.285); force (0.0001, -0.0082, 0.0067); work (0.0003)
H17: at (-7.424, 3.998, 4.288); relaxed (-7.393, 4.023, 4.258); force (0.0004, 0.0052, -0.0036); work (0.0001)
H18: at (-3.627, 1.939, 5.658); relaxed (-3.623, 1.969, 5.670); force (0.0101, -0.0003, -0.0153); work (-0.0001)
H19: at (0.404, -0.223, 4.745); relaxed (0.367, -0.253, 4.758); force (0.0141, -0.0142, 0.0278); work (0.0001)
H20: at (3.550, -1.593, 1.926); relaxed (3.554, -1.517, 1.963); force (-0.0017, 0.0061, -0.0086); work (0.0001)
H21: at (1.828, -2.364, -3.440); relaxed (1.781, -2.371, -3.461); force (-0.0022, -0.0012, -0.0092); work (0.0002)
H22: at (0.869, -4.312, -0.916); relaxed (0.904, -4.275, -0.878); force (0.0113, 0.0032, -0.0041); work (0.0002)
H23: at (6.910, -6.630, -4.312); relaxed (6.855, -6.628, -4.275); force (-0.0147, 0.0084, 0.0008); work (0.0004)
H24: at (4.361, -5.058, -5.651); relaxed (4.321, -5.095, -5.610); force (-0.0009, 0.0023, -0.0015); work (-0.0001)
H25: at (-0.373, 1.671, -2.991); relaxed (-0.363, 1.676, -3.060); force (0.0120, -0.0014, -0.0351); work (0.0013)
H26: at (-4.366, 3.851, -2.127); relaxed (-4.334, 3.891, -2.143); force (0.0051, -0.0020, 0.0097); work (0.0000)

Sum of the work: 0.0146 hartree. Energy above the relaxed shape: 0.0146 hartree

## C#C[C@@H](C=C)S/C=C\P(C)C

C1: at (6.957, -2.365, -1.837); relaxed (6.957, -2.422, -1.862); force (0.0772, -0.1141, -0.1393); work (0.0050)
C2: at (6.133, -1.176, -0.292); relaxed (6.089, -1.040, -0.272); force (-0.0914, 0.1469, 0.1700); work (0.0137)
C3: at (5.110, 0.635, 1.616); relaxed (4.995, 0.653, 1.602); force (-0.0772, 0.0027, -0.1380); work (0.0054)
C4: at (5.239, 3.440, 0.809); relaxed (4.968, 3.382, 0.824); force (-0.0747, -0.0871, 0.1608); work (0.0139)
C5: at (5.664, 4.296, -1.270); relaxed (5.688, 4.253, -1.424); force (0.0795, 0.0781, -0.2109); work (0.0155)
S6: at (1.630, -0.571, 2.536); relaxed (1.816, -0.374, 2.545); force (0.0440, 0.0193, -0.0123); work (0.0059)
C7: at (0.241, -0.275, -0.465); relaxed (0.297, -0.107, -0.381); force (0.0575, 0.0308, -0.0148); work (0.0036)
C8: at (-2.208, -0.676, -0.661); relaxed (-2.178, -0.499, -0.737); force (-0.0031, 0.0489, -0.1100); work (0.0085)
P9: at (-4.189, -1.113, 1.836); relaxed (-4.331, -1.323, 1.795); force (-0.0131, -0.0786, 0.0260); work (0.0087)
C10: at (-5.629, -4.159, 0.322); relaxed (-5.754, -4.168, 0.399); force (0.0536, -0.0244, 0.0814); work (-0.0001)
C11: at (-6.810, 0.723, 1.214); relaxed (-6.873, 0.939, 1.094); force (0.0054, 0.0798, -0.1023); work (0.0146)
H12: at (7.798, -3.605, -3.093); relaxed (7.732, -3.664, -3.234); force (0.0076, -0.0122, -0.0166); work (0.0013)
H13: at (5.936, 0.423, 3.181); relaxed (6.044, 0.464, 3.370); force (0.0665, -0.0184, 0.1280); work (0.0153)
H14: at (4.204, 4.636, 2.069); relaxed (4.244, 4.656, 2.253); force (0.0055, 0.0062, 0.0198); work (0.0020)
H15: at (6.507, 3.188, -2.870); relaxed (6.410, 3.000, -2.868); force (-0.0111, 0.0011, 0.0185); work (0.0005)
H16: at (5.813, 6.344, -1.867); relaxed (5.581, 6.246, -1.846); force (-0.0147, -0.0225, 0.0189); work (0.0030)
H17: at (1.576, 0.616, -2.083); relaxed (1.531, 0.375, -1.942); force (-0.0343, -0.0306, 0.0383); work (0.0072)
H18: at (-2.873, -0.106, -2.799); relaxed (-2.904, -0.311, -2.650); force (0.0044, -0.0200, 0.0536); work (0.0060)
H19: at (-4.067, -5.807, 0.491); relaxed (-4.381, -5.699, 0.413); force (-0.0408, 0.0381, -0.0062); work (0.0087)
H20: at (-7.246, -4.537, 1.568); relaxed (-7.373, -4.742, 1.538); force (0.0026, -0.0083, -0.0096); work (0.0008)
H21: at (-6.124, -3.759, -1.512); relaxed (-6.381, -3.841, -1.538); force (-0.0117, 0.0068, -0.0429); work (0.0018)
H22: at (-6.474, 2.748, 1.607); relaxed (-6.246, 2.842, 1.560); force (0.0094, -0.0054, -0.0014); work (0.0009)
H23: at (-7.464, 0.837, -0.976); relaxed (-7.424, 0.878, -0.893); force (0.0180, -0.0090, 0.0451); work (0.0020)
H24: at (-8.439, 0.519, 2.149); relaxed (-8.515, 0.498, 2.256); force (-0.0589, -0.0282, 0.0439); work (0.0049)

Sum of the work: 0.1489 hartree. Energy above the relaxed shape: 0.1463 hartree